Computed geometry (isolated molecules, Å, at the energy minimum)

13
C5H6N2
H -0.2090 -1.9989 -1.0083
C -0.0097 0.4717 3.0196
H -0.2323 -1.9563 -2.6872
N -0.0316 0.0494 4.0995
H 0.0124 2.0743 1.5963
H 0.0936 1.7294 -0.9094
C 0.0576 -0.1398 -1.8277
C 0.0610 0.6629 -0.7409
N 0.0725 -1.5136 -1.8409
C 0.0341 0.1912 0.6156
H 0.0984 0.3090 -2.8102
C 0.0135 0.9980 1.6962
H 0.0393 -0.8774 0.7975

Structure: N#C/C=C/C=C\N

13
C5H6N2
H -1.6105 0.5338 1.7596
C -0.0988 0.4605 -1.9935
H -1.0399 -0.1405 3.1863
N 1.9008 -0.7648 -3.0817
N -0.8092 0.2362 2.2861
H -0.7393 1.0295 -2.6491
C 0.2130 -0.3859 1.6085
C 1.0036 -0.2136 -2.5961
H 0.8914 -0.9349 2.2462
C 0.4698 -0.3241 0.2835
H 1.3446 -0.8427 -0.0805
H -1.1922 0.9499 -0.3045
C -0.3332 0.3966 -0.6648

Structure: N#C/C=C\C=C/N